**Isomers (calculated, gas phase, 298.15 K)**

**C18H27F2N3O (±0.04 eV)**

isomer	ΔH relative to the lowest isomer listed (eV)
CN(C)[C@H]1CN(C#CN2[C@H]3CCO[C@H]32)C[C@]2(C(F)F)CCCC[C@H]12	4.512
CC(=O)[C@H](N[C@@H]1c2[nH]cnc2CC[C@@H]1C(F)F)C1CCCCCC1	0.000

**C10H9NO4S (±0.03 eV)**

isomer	ΔH relative to the lowest isomer listed (eV)
C#CCNS(=O)(=O)c1cccc(C(=O)O)c1	2.277
CC(=O)Oc1cc(C#N)cc(S(C)(=O)=O)c1	1.102
CS(=O)(=O)c1cc2ccc(C(N)=O)cc2o1	0.907
CS(=O)(=O)c1ccc2cc(C(N)=O)oc2c1	0.626
CS(=O)(=O)c1c[nH]c2cc(C(=O)O)ccc12	0.104
CS(=O)(=O)c1cc2cccc(C(=O)O)c2[nH]1	0.082
CS(=O)(=O)c1ccc2c(C(=O)O)c[nH]c2c1	0.052
CS(=O)(=O)c1cccc2cc(C(=O)O)[nH]c12	0.000

**C12H15FS (±0.01 eV)**

isomer	ΔH relative to the lowest isomer listed (eV)
C=C[C@H](CF)C[C@H](C=C)c1cccs1	0.019
C=C[C@H](CF)C[C@@H](C=C)c1cccs1	0.000

**C10H16N2O2S (±0.011 eV)**

isomer	ΔH relative to the lowest isomer listed (eV)
C#C[C@]1(NC(C)=O)CCOC[C@H](S)[C@@H]1N	0.191
C#C[C@]1(NC(C)=O)CCOC[C@@H](S)[C@@H]1N	0.043
C#C[C@]1(NC(C)=O)CCOC[C@@H](S)[C@H]1N	0.026
C#C[C@]1(NC(C)=O)CCOC[C@H](S)[C@H]1N	0.000

**C13H11F3N4O2 (±0.014 eV)**

isomer	ΔH relative to the lowest isomer listed (eV)
C/C(=C\n1ccnc1)c1cc(N)nc(C=O)c1OC(F)(F)F	0.062
C/C(=C/n1ccnc1)c1cc(N)nc(C=O)c1OC(F)(F)F	0.000

**C12H22BN3O3SSi (±0.013 eV)**

isomer	ΔH relative to the lowest isomer listed (eV)
C[C@H]1c2[nH]nnc2[C@]2([Si](C)(C)C)[C@@H](CO)[C@H](B(O)O)S[C@@H]12	0.842
C[C@H]1c2[nH]nnc2[C@@]2([Si](C)(C)C)[C@H](CO)[C@H](B(O)O)S[C@H]12	0.712
C[C@H]1c2[nH]nnc2[C@]2([Si](C)(C)C)[C@H]1S[C@H](B(O)O)[C@H]2CO	0.008
C[C@H]1c2[nH]nnc2[C@]2([Si](C)(C)C)[C@H](CO)[C@H](B(O)O)S[C@H]12	0.000

**C10H17N7O (±0.012 eV)**

isomer	ΔH relative to the lowest isomer listed (eV)
C[C@H]1C[C@H](C#N)N[C@@H]1CNCCNc1nnon1	0.045
C[C@H]1C[C@@H](C#N)N[C@H]1CNCCNc1nnon1	0.023
C[C@H]1C[C@@H](C#N)N[C@@H]1CNCCNc1nnon1	0.002
C[C@H]1C[C@H](C#N)N[C@H]1CNCCNc1nnon1	0.000

**C16H22N2O2 (±0.04 eV)**

isomer	ΔH relative to the lowest isomer listed (eV)
O=[N+]([O-])[C@]1(CCc2ccccc2)C[C@H]2CCCN[C@H]2C1	2.293
CCO[C@@]1(CCO)CC[C@H](C#Cc2ccncn2)CC1	1.989
CC(=O)[C@H]1CCCC[C@@H]1/N=N/c1cccc(CCO)c1	1.014
CCc1nc[nH]c1[C@H](CO)O[C@H](C)Cc1ccccc1	0.000